Reaction enthalpies from bond strengths, calculated (isolated molecules, 298.15 K, bond dissociation enthalpies in kJ/mol, from a machine-learned potential, ±3 kJ/mol):

CS(=O)(=O)COC(F)(F)F + C → COC(F)(F)F + CS(C)(=O)=O: ΔH -12.5 kJ/mol
  broken: O-C in CS(=O)(=O)COC(F)(F)F 394.1, C-H in C 438.0
  formed: O-C in COC(F)(F)F 406.9, C-H in CS(C)(=O)=O 437.7

CS(=O)(=O)Cc1ccc(C(F)(F)F)cc1 + O → Oc1ccc(C(F)(F)F)cc1 + CS(C)(=O)=O: ΔH 34.2 kJ/mol
  broken: C-C in CS(=O)(=O)Cc1ccc(C(F)(F)F)cc1 445.4, O-H in O 496.4
  formed: C-O in Oc1ccc(C(F)(F)F)cc1 469.9, C-H in CS(C)(=O)=O 437.7

CS(=O)(=O)Cc1ccc([N+](=O)[O-])cc1 + OO → O=[N+]([O-])c1ccc(CS(=O)(=O)O)cc1 + CO: ΔH -248.0 kJ/mol
  broken: S-C in CS(=O)(=O)Cc1ccc([N+](=O)[O-])cc1 303.6, O-O in OO 209.5
  formed: S-O in O=[N+]([O-])c1ccc(CS(=O)(=O)O)cc1 377.0, C-O in CO 384.1